## Star of single atoms of C and N, C10N10, calculated

Start (Å):
C (-0.35, 3.25, 0.00); N (-0.73, 2.01, 0.03); C (-1.17, 0.90, 0.09); N (-1.64, -0.36, -0.01); C (-2.02, -1.73, -0.04); N (-2.34, -2.82, -0.02); C (-1.16, -2.56, 0.05); N (-0.13, -1.92, -0.09); C (0.91, -1.03, -0.07); N (1.90, -0.18, 0.11); C (2.92, 0.51, -0.00); N (4.05, 1.20, 0.07); C (1.96, 1.30, -0.12); N (0.54, 1.37, -0.02); C (-1.96, 1.35, 0.02); N (-3.23, 1.44, 0.06); C (-3.03, 0.30, -0.09); N (1.15, -2.53, -0.10); C (2.24, -3.34, 0.08); N (2.06, -1.62, -0.12)

Relaxed: C7N6 and C3N4
Energy released: 66.8 eV, ±2%

Relaxed positions (Å):
C (-1.60, 6.09, 0.07); N (-1.86, 4.94, 0.13); C (-2.17, 3.67, 0.20); N (-2.84, -1.10, -0.26); C (-1.93, -2.08, -0.22); N (-1.90, -3.38, -0.32); C (-0.69, -2.67, -0.12); N (0.58, -2.72, 0.01); C (3.08, -1.28, -0.79); N (2.50, -0.30, -0.04); C (3.18, 0.29, 0.97); N (3.75, 0.81, 1.84); C (1.21, 0.06, -0.28); N (0.13, 0.43, -0.47); C (-2.42, 2.49, 0.23); N (-2.76, 1.23, 0.35); C (-2.66, 0.09, 0.02); N (1.07, -3.98, -0.03); C (1.67, -4.99, -0.04); N (3.62, -2.08, -1.43)